A distorted molecule, calculated positions (Å), displacements from the relaxed shape (Å), forces (eV/Å, ±0.009) and work on the way back, half of force times distance (eV). Atoms in the order of the SMILES, hydrogens last

## O=CC[C@H](CCO)CCF

atom x y z dx dy dz Fx Fy Fz work
O1 2.33 -0.16 -0.75 0.00 0.00 0.00 0.02 -0.01 0.03 0.00
C2 1.66 -0.73 -1.58 0.00 0.00 0.00 -0.02 0.00 -0.03 0.00
C3 0.17 -0.93 -1.55 0.00 0.00 0.00 0.01 -0.01 0.03 0.00
C4 -0.64 -0.47 -0.33 0.00 0.00 0.00 -0.01 -0.02 -0.01 0.00
C5 -0.92 1.04 -0.32 0.00 0.00 0.00 0.09 -0.03 -0.11 0.00
C6 0.25 2.00 -0.30 0.00 0.00 0.00 1.26 -0.24 -1.78 0.00
O7 1.08 1.86 0.84 0.00 0.00 0.00 -0.02 0.00 -0.19 0.00
C8 -0.08 -1.07 0.96 0.00 0.00 0.00 -0.02 0.02 -0.01 0.00
C9 -0.87 -0.71 2.19 0.00 0.00 0.00 -0.01 -0.01 -0.01 0.00
F10 -2.21 -1.08 2.01 0.00 0.00 0.00 0.00 0.00 0.01 0.00
H11 2.15 -1.16 -2.47 0.00 0.00 0.00 0.00 0.00 0.01 0.00
H12 0.03 -2.01 -1.70 0.00 0.00 0.00 0.00 0.00 0.00 0.00
H13 -0.22 -0.47 -2.47 0.00 0.00 0.00 0.00 0.01 -0.01 0.00
H14 -1.62 -0.93 -0.46 0.00 0.00 0.00 0.01 0.01 0.00 0.00
H15 -1.57 1.26 0.54 0.00 0.00 0.00 0.01 0.02 0.02 0.00
H16 -1.52 1.27 -1.21 0.00 0.00 0.00 0.01 0.01 0.01 0.00
H17 0.91 1.90 -1.30 0.06 -0.01 -0.09 -1.42 0.26 2.09 0.14
H18 -0.14 3.02 -0.28 0.00 0.00 0.00 0.07 0.00 -0.08 0.00
H19 1.73 1.19 0.62 0.00 0.00 0.00 -0.02 -0.01 0.01 0.00
H20 -0.06 -2.16 0.86 0.00 0.00 0.00 0.00 -0.01 0.00 0.00
H21 0.95 -0.76 1.14 0.00 0.00 0.00 0.01 0.00 0.01 0.00
H22 -0.85 0.35 2.39 0.00 0.00 0.00 0.00 0.00 0.00 0.00
H23 -0.51 -1.25 3.07 0.00 0.00 0.00 0.00 0.00 0.00 0.00

Sum of the work: 0.14 eV. Energy above the relaxed shape: 0.15 eV